Computed conformers (gas phase, atoms numbered as in the SMILES, hydrogens last, ±0.1 kcal/mol)

**CC#C[C@H]1N[C@@H]1CF**

conformer,shape,energy above the lowest (kcal/mol)
1,N5-C6-C7-F8 -156°,0.00
2,N5-C6-C7-F8 -40°,1.31
3,N5-C6-C7-F8 -51°,1.35
4,N5-C6-C7-F8 76°,2.05
5,N5-C6-C7-F8 -159°,2.59

**CC#C[C@H]1N[C@@H]1N**

conformer,shape,energy above the lowest (kcal/mol)
1,N5-C6-N7-H14 83°,0.00
2,N5-C6-N7-H14 -151°,1.21
3,N5-C6-N7-H14 76°,2.71

**CC#C[C@H]1N[C@H]1OC(C)=O**

conformer,shape,energy above the lowest (kcal/mol)
1,N5-C6-O7-C8 157°; C6-O7-C8-C9 -176°,0.00
2,N5-C6-O7-C8 156°; C6-O7-C8-C9 -175°,0.84
3,N5-C6-O7-C8 157°; C6-O7-C8-C9 -176°,0.87
4,N5-C6-O7-C8 150°; C6-O7-C8-C9 5°,4.81

**CC#C[C@H]1N[C@H]1OC(F)(F)F**

conformer,shape,energy above the lowest (kcal/mol)
1,N5-C6-O7-C8 171°; C6-O7-C8-F9 -56°,0.00
2,N5-C6-O7-C8 169°; C6-O7-C8-F9 -177°,0.81

**CC#C[C@H]1N[C@H]1Oc1ccccc1**

conformer,shape,energy above the lowest (kcal/mol)
1,N5-C6-O7-C8 157°; C6-O7-C8-C9 174°,0.00
2,N5-C6-O7-C8 158°; C6-O7-C8-C9 174°,0.02
3,N5-C6-O7-C8 -82°; C6-O7-C8-C9 10°,0.10
4,N5-C6-O7-C8 -83°; C6-O7-C8-C9 -169°,0.11
5,N5-C6-O7-C8 -82°; C6-O7-C8-C9 -173°,1.72

**CC#C[C@H]1N[C@H]1S**

conformer,shape,energy above the lowest (kcal/mol)
1,N5-C6-S7-H14 -88°,0.00
2,N5-C6-S7-H14 75°,0.16
3,N5-C6-S7-H14 55°,1.78